Computed dissociation curves (isolated molecules, molecules kept rigid in the shapes that they have in contact, zero with the same shapes far apart, from a machine-learned potential, ±0.1 kcal/mol)

**[SiH3]n1cccc1 and CNC, Si···N**

distance (Å)  interaction energy (kcal/mol)
2.42          -4.3
2.62          -7.2
2.82          -7.9
3.02          -7.5
3.22          -6.6
3.52          -5.1
3.82          -3.8
4.32          -2.2
4.82          -1.2
5.82          -0.4
6.82          -0.1
8.82          0.0

**Clc1ccno1 and CC, Cl···C**

distance (Å)  interaction energy (kcal/mol)
3.71          -1.1
3.91          -2.0
4.11          -2.2
4.31          -2.1
4.51          -1.8
4.81          -1.4
5.11          -1.0
5.61          -0.6
6.11          -0.4
7.11          -0.1
8.11          -0.1
10.11         0.0

**N#CCC(=O)F and CC(C)=O, C···O**

distance (Å)  interaction energy (kcal/mol)
2.43          -5.3
2.63          -8.1
2.83          -8.8
3.03          -8.4
3.23          -7.6
3.53          -6.1
3.83          -4.8
4.33          -3.2
4.83          -2.1
5.83          -1.0
6.83          -0.6
8.83          -0.2

**N and CS, N···S**

distance (Å)  interaction energy (kcal/mol)
3.22          -1.5
3.42          -2.8
3.62          -3.0
3.82          -2.9
4.02          -2.5
4.32          -2.0
4.62          -1.5
5.12          -0.9
5.62          -0.6
6.62          -0.2
7.62          -0.1
9.62          -0.1